# Bond dissociation enthalpies, calculated (isolated molecules, 298.15 K, some bonds left out, ±2 kJ/mol)

## O=CC1NC1[N+](=O)[O-]

bond: radicals formed, bond dissociation enthalpy (kJ/mol)
C-C: [CH]=O (formyl radical) + O=[N+]([O-])C1[CH]N1, 367
C-H: O=[C]C1NC1[N+](=O)[O-] + [H] (hydrogen atom), 385
C-H: O=C[C]1NC1[N+](=O)[O-] + [H] (hydrogen atom), 419
N-H: O=CC1[N]C1[N+](=O)[O-] + [H] (hydrogen atom), 421
C-H: O=CC1N[C]1[N+](=O)[O-] + [H] (hydrogen atom), 447
C-N: O=CC1[CH]N1 + O=[N+][O-], 268

## CC(=O)CCC(O)C1CC1

C-C: [CH3] (methyl radical) + O=[C]CCC(O)C1CC1, 357
C-C: C[C]=O (acetyl radical) + [CH2]CC(O)C1CC1, 355
C-C: [CH2]C(C)=O + [CH2]C(O)C1CC1, 360
C-C: [CH2]CC(C)=O + O[CH]C1CC1, 363
C-O: CC(=O)CC[CH]C1CC1 + [OH] (hydroxyl radical), 397
C-C: CC(=O)CC[CH]O + [CH]1CC1, 392
C-H: [CH2]C(=O)CCC(O)C1CC1 + [H] (hydrogen atom), 405
C-H: CC(=O)[CH]CC(O)C1CC1 + [H] (hydrogen atom), 382
C-H: CC(=O)C[CH]C(O)C1CC1 + [H] (hydrogen atom), 416
C-H: CC(=O)CC[C](O)C1CC1 + [H] (hydrogen atom), 380
O-H: CC(=O)CCC([O])C1CC1 + [H] (hydrogen atom), 441
C-H: CC(=O)CCC(O)[C]1CC1 + [H] (hydrogen atom), 448
C-H: CC(=O)CCC(O)C1[CH]C1 + [H] (hydrogen atom), 455

## CON1CC(CN)CC1=O

C-O: [CH3] (methyl radical) + NCC1CC(=O)N([O])C1, 238
N-O: C[O] (methoxy radical) + NCC1C[N]C(=O)C1, 250
C-C: CON1C[CH]CC1=O + [CH2]N, 342
C-N: [CH2]C1CC(=O)N(OC)C1 + [NH2] (amino radical), 361
C-H: [CH2]ON1CC(CN)CC1=O + [H] (hydrogen atom), 413
C-H: CON1[CH]C(CN)CC1=O + [H] (hydrogen atom), 394
C-H: CON1C[C](CN)CC1=O + [H] (hydrogen atom), 408
C-H: CON1CC([CH]N)CC1=O + [H] (hydrogen atom), 386
N-H: CON1CC(C[NH])CC1=O + [H] (hydrogen atom), 418
C-H: CON1CC(CN)[CH]C1=O + [H] (hydrogen atom), 399

## COc1cccc2cc(S)[nH]c12

C-O: [CH3] (methyl radical) + [O]c1cccc2cc(S)[nH]c12, 244
C-S: COc1cccc2c[c][nH]c12 + [SH] (sulfanyl radical), 397
C-H: [CH2]Oc1cccc2cc(S)[nH]c12 + [H] (hydrogen atom), 410
C-H: COc1[c]ccc2cc(S)[nH]c12 + [H] (hydrogen atom), 474
C-H: COc1c[c]cc2cc(S)[nH]c12 + [H] (hydrogen atom), 472
C-H: COc1cc[c]c2cc(S)[nH]c12 + [H] (hydrogen atom), 477
C-H: COc1cccc2[c]c(S)[nH]c12 + [H] (hydrogen atom), 504
S-H: COc1cccc2cc([S])[nH]c12 + [H] (hydrogen atom), 303
N-H: COc1cccc2c1[N]C(S)=C2 + [H] (hydrogen atom), 383

## O=Cc1ccnc(Cc2ccccc2)c1

C-C: [CH]=O (formyl radical) + [c]1ccnc(Cc2ccccc2)c1, 404
C-C: O=Cc1c[c]ncc1 + [CH2]c1ccccc1 (benzyl radical), 368
C-C: [CH2]c1cc(C=O)ccn1 + [c]1ccccc1 (phenyl radical), 385
C-H: O=[C]c1ccnc(Cc2ccccc2)c1 + [H] (hydrogen atom), 382
C-H: O=Cc1[c]cnc(Cc2ccccc2)c1 + [H] (hydrogen atom), 478
C-H: O=Cc1c[c]nc(Cc2ccccc2)c1 + [H] (hydrogen atom), 450
C-H: O=Cc1ccnc([CH]c2ccccc2)c1 + [H] (hydrogen atom), 343
C-H: O=Cc1ccnc(Cc2[c]cccc2)c1 + [H] (hydrogen atom), 470
C-H: O=Cc1ccnc(Cc2c[c]ccc2)c1 + [H] (hydrogen atom), 471
C-H: O=Cc1ccnc(Cc2cc[c]cc2)c1 + [H] (hydrogen atom), 473
C-H: O=Cc1[c]c(Cc2ccccc2)ncc1 + [H] (hydrogen atom), 475

## NCC1CN(CN)CCO1

C-N: [NH2] (amino radical) + [CH2]C1CN(CN)CCO1, 363
C-C: [CH2]N + NCN1C[CH]OCC1, 343
C-N: NCC1C[N]CCO1 + [CH2]N, 318
C-N: [CH2]N1CCOC(CN)C1 + [NH2] (amino radical), 337
N-H: [NH]CC1CN(CN)CCO1 + [H] (hydrogen atom), 419
C-H: N[CH]C1CN(CN)CCO1 + [H] (hydrogen atom), 385
C-H: NC[C]1CN(CN)CCO1 + [H] (hydrogen atom), 403
C-H: NCC1[CH]N(CN)CCO1 + [H] (hydrogen atom), 385
C-H: N[CH]N1CCOC(CN)C1 + [H] (hydrogen atom), 385
N-H: [NH]CN1CCOC(CN)C1 + [H] (hydrogen atom), 421
C-H: NCC1CN(CN)[CH]CO1 + [H] (hydrogen atom), 391
C-H: NCC1CN(CN)C[CH]O1 + [H] (hydrogen atom), 407